Relaxed molecules: calculated positions (Å); atoms in the order of the SMILES, hydrogens last

CC(=O)/C=C/C=N/c1ccccc1

{"atoms": ["C", "C", "O", "C", "C", "C", "N", "C", "C", "C", "C", "C", "C", "H", "H", "H", "H", "H", "H", "H", "H", "H", "H", "H"],
 "positions": [[3.194, -2.954, -1.971], [3.148, -2.835, -0.47], [3.906, -3.465, 0.243], [2.154, -1.931, 0.15], [1.277, -1.18, -0.536], [0.322, -0.308, 0.125], [-0.5, 0.388, -0.565], [-1.383, 1.247, 0.119], [-0.994, 2.009, 1.222], [-1.911, 2.849, 1.844], [-3.218, 2.931, 1.375], [-3.6, 2.184, 0.265], [-2.685, 1.358, -0.372], [2.224, -3.26, -2.362], [3.946, -3.687, -2.243], [3.442, -1.992, -2.42], [2.177, -1.907, 1.232], [1.24, -1.19, -1.618], [0.331, -0.29, 1.218], [0.03, 1.97, 1.569], [-1.6, 3.447, 2.689], [-3.928, 3.585, 1.86], [-4.611, 2.252, -0.111], [-2.96, 0.782, -1.244]]}

Nc1ccc(/C=C/C=C/C=C/OC(F)(F)F)cc1

{"atoms": ["N", "C", "C", "C", "C", "C", "C", "C", "C", "C", "C", "O", "C", "F", "F", "F", "C", "C", "H", "H", "H", "H", "H", "H", "H", "H", "H", "H", "H", "H"],
 "positions": [[-6.216, 1.692, -1.327], [-4.849, 1.424, -1.277], [-4.328, 0.574, -0.295], [-2.965, 0.354, -0.2], [-2.066, 0.971, -1.08], [-0.622, 0.776, -1.021], [0.063, 0.027, -0.134], [1.499, -0.094, -0.156], [2.208, -0.825, 0.728], [3.648, -0.926, 0.699], [4.333, -1.647, 1.587], [5.714, -1.727, 1.48], [6.351, -2.236, 2.55], [7.641, -2.24, 2.293], [5.966, -3.487, 2.821], [6.136, -1.52, 3.656], [-2.6, 1.818, -2.056], [-3.964, 2.046, -2.156], [-6.55, 1.995, -2.226], [-6.798, 0.969, -0.94], [-5.002, 0.087, 0.399], [-2.599, -0.312, 0.569], [-0.051, 1.304, -1.779], [-0.46, -0.516, 0.646], [2.028, 0.445, -0.936], [1.683, -1.365, 1.51], [4.192, -0.396, -0.072], [3.887, -2.214, 2.391], [-1.93, 2.308, -2.75], [-4.346, 2.713, -2.919]]}

O=C(Cc1ccc(Cl)cc1)OO

{"atoms": ["O", "C", "C", "C", "C", "C", "C", "Cl", "C", "C", "O", "O", "H", "H", "H", "H", "H", "H", "H"],
 "positions": [[-2.356, 1.312, 0.732], [-1.92, 0.259, 1.128], [-0.512, -0.019, 1.575], [0.429, -0.019, 0.395], [0.727, 1.168, -0.273], [1.582, 1.17, -1.367], [2.142, -0.028, -1.791], [3.215, -0.032, -3.148], [1.856, -1.222, -1.144], [0.996, -1.208, -0.052], [-2.672, -0.852, 1.197], [-4.005, -0.588, 0.728], [-0.244, 0.769, 2.278], [-0.479, -0.975, 2.092], [0.281, 2.096, 0.058], [1.815, 2.087, -1.887], [2.299, -2.144, -1.491], [0.768, -2.136, 0.456], [-3.923, 0.363, 0.508]]}

C/C=N/C(=O)CCl

{"atoms": ["C", "C", "N", "C", "O", "C", "Cl", "H", "H", "H", "H", "H", "H"],
 "positions": [[1.888, 1.407, -0.449], [1.022, 0.211, -0.283], [-0.234, 0.258, -0.472], [-0.959, -0.935, -0.359], [-0.791, -1.892, -1.076], [-2.067, -0.895, 0.67], [-1.395, -0.567, 2.286], [1.301, 2.263, -0.767], [2.664, 1.197, -1.186], [2.394, 1.634, 0.49], [1.504, -0.725, 0.01], [-2.562, -1.858, 0.696], [-2.768, -0.098, 0.441]]}

CC(=O)C/C=C\COP(=O)(O)O

{"atoms": ["C", "C", "O", "C", "C", "C", "C", "O", "P", "O", "O", "O", "H", "H", "H", "H", "H", "H", "H", "H", "H", "H", "H"],
 "positions": [[-2.818, -0.895, -0.43], [-1.661, -0.034, -0.835], [-1.059, -0.225, -1.875], [-1.266, 1.062, 0.135], [-0.079, 1.843, -0.332], [1.162, 1.785, 0.154], [1.621, 0.917, 1.282], [2.371, -0.216, 0.786], [1.557, -1.357, 0.041], [0.247, -1.592, 0.651], [2.595, -2.538, 0.046], [1.547, -1.029, -1.484], [-2.441, -1.585, 0.326], [-3.62, -0.306, 0.015], [-3.182, -1.459, -1.282], [-1.105, 0.577, 1.098], [-2.134, 1.716, 0.252], [-0.254, 2.484, -1.188], [1.931, 2.375, -0.33], [0.794, 0.548, 1.883], [2.32, 1.448, 1.923], [2.786, -2.852, 0.933], [0.686, -0.668, -1.771]]}

C[S@](=O)[C@@H](CN)Cc1ccncc1

{"atoms": ["C", "S", "O", "C", "C", "N", "C", "C", "C", "C", "N", "C", "C", "H", "H", "H", "H", "H", "H", "H", "H", "H", "H", "H", "H", "H", "H"],
 "positions": [[1.721, 0.64, -1.444], [1.572, -0.863, -0.471], [2.204, -1.937, -1.287], [-0.253, -1.084, -0.631], [-0.511, -2.569, -0.869], [0.043, -3.375, 0.217], [-0.957, -0.577, 0.63], [-0.732, 0.886, 0.885], [-1.416, 1.856, 0.155], [-1.13, 3.198, 0.369], [-0.222, 3.633, 1.248], [0.421, 2.7, 1.953], [0.204, 1.334, 1.811], [1.148, 1.44, -0.98], [1.366, 0.429, -2.452], [2.777, 0.892, -1.463], [-0.578, -0.518, -1.508], [-1.593, -2.708, -0.895], [-0.113, -2.842, -1.848], [1.018, -3.564, 0.018], [-0.43, -4.266, 0.271], [-2.026, -0.765, 0.507], [-0.614, -1.174, 1.475], [-2.163, 1.574, -0.575], [-1.652, 3.963, -0.192], [1.15, 3.063, 2.666], [0.765, 0.63, 2.411]]}